Relaxed molecules: computed positions (Å); atoms in no particular order

31
C11H17PS2
H -1.263 -0.288 0.623
C -3.736 1.868 1.482
H -3.428 3.896 2.113
C -3.121 0.691 1.066
C -2.958 2.978 1.787
H 0.391 1.008 -0.964
C 1.137 -3.118 -2.735
H -4.813 1.917 1.569
C 0.548 1.666 1.095
H 1.444 -2.701 -3.693
H 1.487 -3.606 0.085
H 3.366 -2.331 -1.058
H -0.242 -3.211 0.012
H 0.861 -2.161 0.904
S 3.170 -0.272 0.069
H 1.849 -3.888 -2.434
H 3.214 -0.995 -2.214
C -1.572 2.911 1.675
C 0.932 1.749 -0.377
H 0.157 -3.577 -2.869
C 0.763 -2.791 0.021
H 1.034 2.471 1.647
C -0.947 1.737 1.260
P 1.009 -1.775 -1.488
C -1.738 0.629 0.954
S 2.711 1.554 -0.691
H -3.720 -0.178 0.828
H 0.706 2.739 -0.781
C 2.811 -1.418 -1.294
H -0.970 3.777 1.915
H 0.920 0.722 1.498

Bonds of each atom but hydrogen, with their lengths:
C2: C4 1.392, C5 1.389, H8 1.082
C4: C2 1.392, C25 1.389, H27 1.082
C5: C2 1.389, H3 1.082, C18 1.392
C7: H10 1.089, H16 1.091, H20 1.090, P24 1.837
C9: C19 1.524, H22 1.090, C23 1.506, H31 1.092
S15: S26 2.030, C29 1.817
C18: C5 1.392, C23 1.393, H30 1.082
C19: H6 1.089, C9 1.524, S26 1.817, H28 1.093
C21: H11 1.092, H13 1.089, H14 1.089, P24 1.836
C23: C9 1.506, C18 1.393, C25 1.395
P24: C7 1.837, C21 1.836, C29 1.847
C25: H1 1.084, C4 1.389, C23 1.395
S26: S15 2.030, C19 1.817
C29: H12 1.094, S15 1.817, H17 1.090, P24 1.847

Aromatic bonds: C2:C4, C2:C5, C4:C25, C5:C18, C18:C23, C23:C25

SMILES: CP(C)CSSCCc1ccccc1

Atoms in the order of the SMILES: C21, P24, C7, C29, S15, S26, C19, C9, C23, C25, C4, C2, C5, C18


18
C5H9F2NO
C 1.101 -1.924 -0.436
C -0.612 1.090 -1.230
H -2.681 0.825 0.410
C -1.712 0.881 0.899
N -0.697 0.331 0.010
H -1.511 1.931 1.158
H 0.030 -2.097 -0.442
H -1.579 1.061 -1.727
F 1.735 -3.052 -0.027
H 2.567 -0.624 0.531
H 0.131 0.640 -1.885
F 1.523 -1.671 -1.706
H -0.344 2.143 -1.059
H -1.745 0.293 1.813
C 0.568 0.325 0.660
C 1.499 -0.779 0.440
O 0.750 -0.670 1.652
H 0.978 1.297 0.942

Bonds of each atom but hydrogen, with their lengths:
C1: H7 1.085, F9 1.357, F12 1.362, C16 1.496
C2: N5 1.456, H8 1.088, H11 1.088, H13 1.100
C4: H3 1.087, N5 1.457, H6 1.100, H14 1.087
N5: C2 1.456, C4 1.457, C15 1.422
F9: C1 1.357
F12: C1 1.362
C15: N5 1.422, C16 1.461, O17 1.417, H18 1.092
C16: C1 1.496, H10 1.083, C15 1.461, O17 1.429
O17: C15 1.417, C16 1.429

SMILES: CN(C)[C@H]1O[C@H]1C(F)F

Atoms in the order of the SMILES: C4, N5, C2, C15, O17, C16, C1, F9, F12


32
C12H15BO4
H -0.975 -1.740 -1.047
H -2.942 -2.362 0.332
C -2.837 -1.319 0.009
C 3.372 0.993 -0.736
C 2.673 1.664 0.259
H -2.132 -1.865 3.832
C 5.318 2.282 -0.372
H 0.811 1.835 1.299
H 3.298 -0.528 -2.235
H -1.156 0.630 0.876
O -4.762 -0.175 -1.246
C -1.400 -1.049 -0.329
H -4.107 -1.603 -3.098
H 3.132 2.456 0.833
C -0.685 -0.028 0.153
C 1.350 1.309 0.522
H 6.320 2.338 -0.783
H -3.590 -0.132 3.003
C 2.740 -0.023 -1.459
C 1.430 -0.362 -1.186
H 0.964 -1.144 -1.768
H 4.813 3.239 -0.511
C -3.053 -0.782 2.327
B -3.757 -1.084 -1.268
H -1.661 -2.373 2.114
C -2.237 -1.737 2.767
O -3.350 -0.466 1.038
H 5.374 2.052 0.693
C 0.703 0.296 -0.181
O 4.661 1.252 -1.083
O -3.507 -1.819 -2.381
H -4.806 0.246 -0.382

Bonds of each atom but hydrogen, with their lengths:
C3: H2 1.097, C12 1.501, B24 1.591, O27 1.432
C4: C5 1.389, C19 1.398, O30 1.360
C5: C4 1.389, H14 1.080, C16 1.395
C7: H17 1.084, H22 1.091, H28 1.091, O30 1.414
O11: B24 1.355, H32 0.962
C12: H1 1.083, C3 1.501, C15 1.336
C15: H10 1.085, C12 1.336, C29 1.464
C16: C5 1.395, H8 1.082, C29 1.392
C19: C4 1.398, H9 1.081, C20 1.380
C20: C19 1.380, H21 1.080, C29 1.404
C23: H18 1.081, C26 1.331, O27 1.360
B24: C3 1.591, O11 1.355, O31 1.357
C26: H6 1.078, C23 1.331, H25 1.078
O27: C3 1.432, C23 1.360
C29: C15 1.464, C16 1.392, C20 1.404
O30: C4 1.360, C7 1.414
O31: H13 0.960, B24 1.357

Double bonds: C12=C15, C23=C26
Aromatic bonds: C4:C5, C4:C19, C5:C16, C16:C29, C19:C20, C20:C29

SMILES: C=CO[C@H](/C=C/c1ccc(OC)cc1)B(O)O

Atoms in the order of the SMILES: C26, C23, O27, C3, C12, C15, C29, C20, C19, C4, O30, C7, C5, C16, B24, O31, O11


19
C5H11FN2
C 0.216 -2.350 1.289
H 1.906 1.447 -0.303
N -1.522 -0.686 0.572
H 1.738 -0.030 -1.278
H 0.135 0.433 1.346
F -0.422 -3.580 1.203
C -0.678 2.152 -0.537
H -0.203 -1.786 -0.789
H -0.613 2.731 -1.457
N -0.087 0.838 -0.752
C -0.298 -1.436 0.230
H 1.418 1.550 -2.005
H -1.725 2.042 -0.266
C 1.320 0.958 -1.096
H 0.013 -1.936 2.275
H 1.285 -2.530 1.171
H -2.058 -0.552 -0.280
H -0.168 2.710 0.262
C -0.258 0.025 0.412

Bonds of each atom but hydrogen, with their lengths:
C1: F6 1.388, C11 1.490, H15 1.088, H16 1.090
N3: C11 1.476, H17 1.015, C19 1.459
F6: C1 1.388
C7: H9 1.089, N10 1.457, H13 1.087, H18 1.100
N10: C7 1.457, C14 1.453, C19 1.430
C11: C1 1.490, N3 1.476, H8 1.082, C19 1.473
C14: H2 1.101, H4 1.088, N10 1.453, H12 1.089
C19: N3 1.459, H5 1.092, N10 1.430, C11 1.473

SMILES: CN(C)[C@H]1N[C@@H]1CF

Atoms in the order of the SMILES: C14, N10, C7, C19, N3, C11, C1, F6


27
C11H13ClO2
C -0.553 0.598 1.955
C -0.832 -2.557 -1.484
C 1.195 2.754 2.103
C -0.254 -0.297 -1.095
H -1.232 -0.244 1.901
H 0.405 -3.962 -2.492
C 0.734 -0.429 0.062
H -1.209 -4.568 -2.047
H 1.870 3.595 2.172
C 1.404 1.742 1.172
Cl -0.164 3.926 4.120
H 0.582 -1.402 0.529
H -0.997 -3.443 -3.414
C -0.652 -3.715 -2.418
O -1.481 -2.576 -0.468
O -0.167 -1.474 -1.927
H 1.033 0.790 -2.426
C 0.537 0.654 1.085
H -1.266 -0.244 -0.695
H -0.690 0.938 -2.800
C -0.776 1.600 2.890
H -0.009 1.804 -1.417
H 2.256 1.800 0.509
C 0.037 0.882 -1.993
H -1.619 1.554 3.565
H 1.750 -0.399 -0.337
C 0.103 2.673 2.954

Bonds of each atom but hydrogen, with their lengths:
C1: H5 1.083, C18 1.396, C21 1.389
C2: C14 1.499, O15 1.206, O16 1.346
C3: H9 1.081, C10 1.391, C27 1.387
C4: C7 1.527, O16 1.444, H19 1.089, C24 1.510
C7: C4 1.527, H12 1.090, C18 1.503, H26 1.092
C10: C3 1.391, C18 1.394, H23 1.081
Cl11: C27 1.732
C14: C2 1.499, H6 1.088, H8 1.084, H13 1.089
O15: C2 1.206
O16: C2 1.346, C4 1.444
C18: C1 1.396, C7 1.503, C10 1.394
C21: C1 1.389, H25 1.081, C27 1.389
C24: C4 1.510, H17 1.090, H20 1.088, H22 1.088
C27: C3 1.387, Cl11 1.732, C21 1.389

Double bond: C2=O15
Aromatic bonds: C1:C18, C1:C21, C3:C10, C3:C27, C10:C18, C21:C27

SMILES: CC(=O)O[C@H](C)Cc1ccc(Cl)cc1

Atoms in the order of the SMILES: C14, C2, O15, O16, C4, C24, C7, C18, C10, C3, C27, Cl11, C21, C1


22
C10H8F2O2
C 0.945 -0.130 -3.046
F 1.420 -0.293 -4.289
C 1.096 -1.159 -2.134
C -1.545 -0.657 1.398
C 0.325 1.061 -2.717
H -2.564 -0.461 1.079
C -0.029 0.205 -0.475
O -0.111 0.177 4.404
H 1.588 -2.073 -2.433
F 1.150 1.507 2.224
H -1.253 -1.657 1.077
H 0.232 1.840 -3.457
C 0.475 0.335 2.037
C -0.160 1.217 -1.423
C -0.549 0.404 0.919
H 0.723 -1.786 -0.132
O -1.514 -0.605 2.835
C -0.371 -0.015 3.259
H -0.642 2.146 -1.147
H 1.205 -0.461 1.871
C 0.603 -0.983 -0.849
H -1.025 1.384 0.996

Bonds of each atom but hydrogen, with their lengths:
C1: F2 1.341, C3 1.383, C5 1.382
F2: C1 1.341
C3: C1 1.383, H9 1.080, C21 1.388
C4: H6 1.086, H11 1.090, C15 1.532, O17 1.438
C5: C1 1.382, H12 1.078, C14 1.391
C7: C14 1.393, C15 1.501, C21 1.397
O8: C18 1.190
F10: C13 1.365
C13: F10 1.365, C15 1.518, C18 1.527, H20 1.093
C14: C5 1.391, C7 1.393, H19 1.082
C15: C4 1.532, C7 1.501, C13 1.518, H22 1.092
O17: C4 1.438, C18 1.354
C18: O8 1.190, C13 1.527, O17 1.354
C21: C3 1.388, C7 1.397, H16 1.083

Double bond: O8=C18
Aromatic bonds: C1:C3, C1:C5, C3:C21, C5:C14, C7:C14, C7:C21

SMILES: O=C1OC[C@H](c2ccc(F)cc2)[C@H]1F

Atoms in the order of the SMILES: O8, C18, O17, C4, C15, C7, C21, C3, C1, F2, C5, C14, C13, F10


13
C5H6Cl2
H 0.798 0.153 -2.717
Cl -1.419 -0.555 -2.935
C -0.006 0.037 -1.995
H 0.225 -0.145 3.032
Cl -0.585 2.080 3.166
H 0.672 -1.913 -1.285
C 0.352 -0.940 -0.934
C 0.304 -0.715 0.388
C -0.116 0.514 1.034
H -0.280 1.011 -1.607
H 0.608 -1.518 1.048
H -0.456 1.351 0.439
C -0.097 0.639 2.364

Bonds of each atom but hydrogen, with their lengths:
Cl2: C3 1.797
C3: H1 1.087, Cl2 1.797, C7 1.486, H10 1.084
Cl5: C13 1.720
C7: C3 1.486, H6 1.083, C8 1.342
C8: C7 1.342, C9 1.451, H11 1.083
C9: C8 1.451, H12 1.082, C13 1.336
C13: H4 1.079, Cl5 1.720, C9 1.336

Double bonds: C7=C8, C9=C13

SMILES: Cl/C=C/C=C\CCl

Atoms in the order of the SMILES: Cl5, C13, C9, C8, C7, C3, Cl2


12
C3H4BrNO3
Br -0.444 1.890 2.560
H -0.947 -2.301 0.144
O 0.449 1.774 -0.949
N -0.350 -0.717 -1.082
C 0.530 1.099 0.031
C 1.049 1.566 1.364
H 1.676 0.822 1.841
H 1.566 2.508 1.235
O -1.452 -2.548 -1.814
H -1.361 -2.045 -2.632
C -0.892 -1.840 -0.833
O 0.177 -0.208 0.134

Bonds of each atom but hydrogen, with their lengths:
Br1: C6 1.940
O3: C5 1.193
N4: C11 1.272, O12 1.420
C5: O3 1.193, C6 1.505, O12 1.358
C6: Br1 1.940, C5 1.505, H7 1.084, H8 1.082
O9: H10 0.965, C11 1.333
C11: H2 1.082, N4 1.272, O9 1.333
O12: N4 1.420, C5 1.358

Double bonds: O3=C5, N4=C11

SMILES: O=C(CBr)O/N=C/O

Atoms in the order of the SMILES: O3, C5, C6, Br1, O12, N4, C11, O9